Calculated conformers (isolated molecules, atoms numbered as in the SMILES, hydrogens last, ±0.4 kJ/mol)

CN(C)[C@H]1C[N@]1CF

conformer: shape | ΔE (kJ/mol)
1: C1-N2-C4-C5 -145°; C5-N6-C7-F8 -33° | 0.0
2: C1-N2-C4-C5 -24°; C5-N6-C7-F8 -37° | 1.4
3: C1-N2-C4-C5 96°; C5-N6-C7-F8 -36° | 3.3
4: C1-N2-C4-C5 -146°; C5-N6-C7-F8 -156° | 8.9
5: C1-N2-C4-C5 -24°; C5-N6-C7-F8 84° | 10.9

COC(=O)CB[S@](C)=O

1: C1-O2-C3-O4 0°; O2-C3-C5-B6 -98°; C3-C5-B6-S7 175°; C5-B6-S7-C8 135° | 0.0
2: C1-O2-C3-O4 0°; O2-C3-C5-B6 79°; C3-C5-B6-S7 -177°; C5-B6-S7-C8 134° | 0.2

COC(=O)[C@H]1C=C1c1ccco1

1: C1-O2-C3-O4 1°; O2-C3-C5-C6 154°; C6-C7-C8-C9 180° | 0.0
2: C1-O2-C3-O4 1°; O2-C3-C5-C6 -25°; C6-C7-C8-C9 179° | 1.0
3: C1-O2-C3-O4 0°; O2-C3-C5-C6 155°; C6-C7-C8-C9 0° | 3.2
4: C1-O2-C3-O4 1°; O2-C3-C5-C6 -29°; C6-C7-C8-C9 -2° | 5.1

OB(O)c1cccc(/C(Cl)=N/CC2CCCC2)c1

1: H19-O1-B2-O3 0°; O1-B2-O3-H20 0°; O1-B2-C4-C5 -1°; C7-C8-C9-Cl10 -6°; C9-N11-C12-C13 179° | 0.0
2: H19-O1-B2-O3 0°; O1-B2-O3-H20 0°; O1-B2-C4-C5 0°; C7-C8-C9-Cl10 -4°; C9-N11-C12-C13 -116° | 0.9
3: H19-O1-B2-O3 0°; O1-B2-O3-H20 0°; O1-B2-C4-C5 179°; C7-C8-C9-Cl10 -178°; C9-N11-C12-C13 -90° | 1.8
4: H19-O1-B2-O3 0°; O1-B2-O3-H20 0°; O1-B2-C4-C5 179°; C7-C8-C9-Cl10 -170°; C9-N11-C12-C13 176° | 2.2
5: H19-O1-B2-O3 -174°; O1-B2-O3-H20 -175°; O1-B2-C4-C5 29°; C7-C8-C9-Cl10 -178°; C9-N11-C12-C13 -177° | 3.4